Computed effects of one substituent (gas phase, 298.15 K, ±2 kJ/mol)

Bond dissociation enthalpy

substituent	molecule	product	bond dissociation enthalpy (kJ/mol)
cyano	CN(C)COC(=O)CC#N	CN(C)CO[C]=O + [CH2]C#N	340.6
mercapto	CN(C)COC(=O)CS	CN(C)CO[C]=O + [CH2]S	348.1
amino	CN(C)COC(=O)CN	CN(C)CO[C]=O + [CH2]N	353.2
acetyl	CC(=O)CC(=O)OCN(C)C	[CH2]C(C)=O + CN(C)CO[C]=O	355.1
methoxy	COCC(=O)OCN(C)C	[CH2]OC + CN(C)CO[C]=O	357.1
chloro	CN(C)COC(=O)CCl	CN(C)CO[C]=O + [CH2]Cl	357.4
carboxy	CN(C)COC(=O)CC(=O)O	CN(C)CO[C]=O + [CH2]C(=O)O	360.1
nitro	CN(C)COC(=O)C[N+](=O)[O-]	CN(C)CO[C]=O + [CH2][N+](=O)[O-]	364.7
bromo	CN(C)COC(=O)CBr	CN(C)CO[C]=O + [CH2]Br	368.4
trifluoromethyl	CN(C)COC(=O)CC(F)(F)F	CN(C)CO[C]=O + [CH2]C(F)(F)F	378.6
dimethoxyphosphoryl	COP(=O)(CC(=O)OCN(C)C)OC	[CH2]P(=O)(OC)OC + CN(C)CO[C]=O	384.9
hydroxymethyl	CN(C)COC(=O)CCO	CN(C)CO[C]=O + [CH2]CO	392.9

substituent	molecule	product	bond dissociation enthalpy (kJ/mol)
dimethylamino	CN(C)CCCCCC(=O)O	CN(C)CCC[CH]CC(=O)O + [H]	404.2
acetyl	CC(=O)CCCCCC(=O)O	CC(=O)CCC[CH]CC(=O)O + [H]	411.2
acetamido	CC(=O)NCCCCCC(=O)O	CC(=O)NCCC[CH]CC(=O)O + [H]	411.6
methoxycarbonyl	COC(=O)CCCCCC(=O)O	COC(=O)CCC[CH]CC(=O)O + [H]	412.5
formyl	O=CCCCCCC(=O)O	O=CCCC[CH]CC(=O)O + [H]	413.1
H	CCCCCC(=O)O	CCC[CH]CC(=O)O + [H]	415.2
ethyl	CCCCCCCC(=O)O	CCCCC[CH]CC(=O)O + [H]	415.6
carbamoyl	NC(=O)CCCCCC(=O)O	NC(=O)CCC[CH]CC(=O)O + [H]	415.6
aminomethyl	NCCCCCCC(=O)O	NCCCC[CH]CC(=O)O + [H]	416.0
chloro	O=C(O)CCCCCCl	O=C(O)C[CH]CCCCl + [H]	416.5
tert-butyl	CC(C)(C)CCCCCC(=O)O	CC(C)(C)CCC[CH]CC(=O)O + [H]	417.5
nitro	O=C(O)CCCCC[N+](=O)[O-]	O=C(O)C[CH]CCC[N+](=O)[O-] + [H]	420.5

Hydrolysis of the C(=O)-O bond with O

substituent	molecule	product	reaction enthalpy (kJ/mol)
bromo	CC(=O)OC(Br)CC1CCC1	CC(=O)O + OC(Br)CC1CCC1	3.0
dihydroxyboryl	CC(=O)OC(CC1CCC1)B(O)O	CC(=O)O + OB(O)C(O)CC1CCC1	13.7
4-chlorophenyl	CC(=O)OC(CC1CCC1)c1ccc(Cl)cc1	CC(=O)O + OC(CC1CCC1)c1ccc(Cl)cc1	14.9
cyclopropyl	CC(=O)OC(CC1CCC1)C1CC1	CC(=O)O + OC(CC1CCC1)C1CC1	15.6
H	CC(=O)OCCC1CCC1	CC(=O)O + OCCC1CCC1	19.6
tert-butyl	CC(=O)OC(CC1CCC1)C(C)(C)C	CC(=O)O + CC(C)(C)C(O)CC1CCC1	20.4